Calculated bond lengths and angles (isolated molecules, atoms numbered as in the SMILES, hydrogens last)

CC(=O)[C@@H]1C[C@@H](CN)CO1:

bond	length (Å)
C1-C2	1.502
C2=O3	1.212
C2-C4	1.528
C4-C5	1.525
C5-C6	1.526
C6-C7	1.514
C7-N8	1.462
C6-C9	1.521
C9-O10	1.431
O10-C4	1.425

angle	value (degrees)
C1-C2-O3	122.7
C1-C2-C4	117.4
O3-C2-C4	119.9
C2-C4-C5	112.5
C2-C4-O10	110.6
C5-C4-O10	106.9
C4-C5-C6	102.1
C5-C6-C7	114.0
C5-C6-C9	101.0
C7-C6-C9	113.9
C6-C7-N8	110.2
C6-C9-O10	105.8
C9-O10-C4	109.5

CC(=O)[C@@H]1C[C@H](CN)CO1:

bond	length (Å)
C1-C2	1.502
C2=O3	1.211
C2-C4	1.517
C4-C5	1.529
C5-C6	1.526
C6-C7	1.515
C7-N8	1.460
C6-C9	1.522
C9-O10	1.428
O10-C4	1.423

angle	value (degrees)
C1-C2-O3	123.0
C1-C2-C4	117.5
O3-C2-C4	119.4
C2-C4-C5	111.0
C2-C4-O10	111.6
C5-C4-O10	106.1
C4-C5-C6	102.0
C5-C6-C7	114.4
C5-C6-C9	101.0
C7-C6-C9	113.6
C6-C7-N8	110.3
C6-C9-O10	106.4
C9-O10-C4	110.0

CC(=O)[C@@H]1C[C@@H](N(C)C)CO1:

bond	length (Å)
C1-C2	1.502
C2=O3	1.211
C2-C4	1.528
C4-C5	1.524
C5-C6	1.526
C6-N7	1.450
N7-C8	1.454
N7-C9	1.454
C6-C10	1.525
C10-O11	1.425
O11-C4	1.425

angle	value (degrees)
C1-C2-O3	122.8
C1-C2-C4	117.9
O3-C2-C4	119.3
C2-C4-C5	112.1
C2-C4-O11	111.2
C5-C4-O11	106.7
C4-C5-C6	102.2
C5-C6-N7	113.6
C5-C6-C10	100.9
N7-C6-C10	112.8
C6-N7-C8	110.7
C6-N7-C9	110.9
C8-N7-C9	109.6
C6-C10-O11	106.1

CC(=O)[C@@H]1C[C@H](N(C)C)CO1:

bond	length (Å)
C1-C2	1.500
C2=O3	1.213
C2-C4	1.528
C4-C5	1.521
C5-C6	1.528
C6-N7	1.462
N7-C8	1.456
N7-C9	1.458
C6-C10	1.526
C10-O11	1.429
O11-C4	1.423

angle	value (degrees)
C1-C2-O3	123.0
C1-C2-C4	117.7
O3-C2-C4	119.2
C2-C4-C5	112.0
C2-C4-O11	111.9
C5-C4-O11	105.7
C4-C5-C6	101.3
C5-C6-N7	111.9
C5-C6-C10	99.0
N7-C6-C10	111.4
C6-N7-C8	110.8
C6-N7-C9	112.0
C8-N7-C9	108.2
C6-C10-O11	106.5

CC(=O)[C@@H]1CO[C@@H](C#N)C1:

bond	length (Å)
C1-C2	1.506
C2=O3	1.209
C2-C4	1.522
C4-C5	1.551
C5-O6	1.421
O6-C7	1.410
C7-C8	1.482
C8#N9	1.156
C7-C10	1.531
C10-C4	1.533

angle	value (degrees)
C1-C2-O3	122.1
C1-C2-C4	115.6
O3-C2-C4	122.4
C2-C4-C5	110.1
C2-C4-C10	113.1
C5-C4-C10	103.6
C4-C5-O6	105.8
C5-O6-C7	106.1
O6-C7-C8	110.5
O6-C7-C10	104.8
C8-C7-C10	111.1
C7-C8-N9	177.9
C7-C10-C4	103.3